Distorted molecules, computed positions (Å) and forces (kcal/mol/Å, ±0.2). Atoms in the order of the SMILES, hydrogens last

CP(C)[C@@H]1C(=O)NC(=O)[C@@H]1C(F)F:

Energy above the relaxed shape: 8.0 kcal/mol

23
positions, forces
C 1.163 0.285 -1.679 14.6 -10.3 25.8
P -0.024 -0.979 -1.111 0.9 -16.8 1.8
C -1.366 -0.769 -2.337 11.7 44.0 31.5
C -0.831 -0.202 0.400 11.0 20.4 -5.5
C -0.961 1.290 0.172 -48.6 21.0 -43.6
O -1.748 1.894 -0.580 30.3 -29.8 29.8
N 0.015 1.909 0.870 36.4 22.9 25.0
C 0.780 1.066 1.721 -74.2 -7.1 -49.8
O 1.759 1.382 2.273 49.6 11.6 31.1
C -0.006 -0.261 1.688 25.4 -1.5 0.3
C 0.925 -1.445 1.869 -40.5 -11.0 -4.5
F 0.137 -2.566 1.795 -0.5 -3.0 3.7
F 1.431 -1.406 3.098 13.8 -0.3 10.8
H 0.715 1.234 -1.834 -9.4 21.5 -8.9
H 1.618 -0.096 -2.576 2.7 -0.9 -10.5
H 1.976 0.408 -0.938 -7.7 -2.8 -6.8
H -2.182 -1.369 -2.078 -28.2 -24.0 9.1
H -1.703 0.274 -2.368 2.0 -4.0 -1.9
H -0.996 -1.060 -3.265 14.3 -11.9 -37.8
H -1.796 -0.665 0.473 -9.7 -5.2 3.1
H 0.250 2.906 0.772 -8.4 -19.7 -0.9
H -0.659 -0.254 2.557 -2.4 -1.1 3.2
H 1.669 -1.601 1.115 16.7 7.8 -4.8

C=C(C)c1cc(C(N)=O)on1:

Energy above the relaxed shape: 47.5 kcal/mol

19
positions, forces
C -2.193 0.553 1.885 133.2 -58.5 -136.6
C -1.234 1.236 1.079 -1.2 -40.0 45.2
C -0.934 2.750 1.147 -43.8 -69.9 134.6
C -0.226 0.457 0.248 -54.6 -31.1 33.1
C -0.228 -0.965 -0.032 -15.5 -71.7 35.2
C 0.878 -1.201 -0.821 -58.6 111.8 24.9
C 1.432 -2.291 -1.500 -8.4 -118.1 12.7
N 2.487 -2.101 -2.267 -13.2 70.6 13.8
O 1.000 -3.447 -1.269 5.7 39.1 -8.1
O 1.397 0.062 -1.125 10.0 -8.3 26.1
N 0.765 1.042 -0.307 25.3 5.5 -46.6
H -2.807 1.089 2.405 -82.5 66.7 73.9
H -2.333 -0.570 1.773 5.1 40.8 6.7
H -1.768 3.197 1.764 26.4 -8.1 -2.8
H 0.040 2.986 1.542 4.5 0.5 -1.7
H -1.132 3.097 0.274 -9.4 57.4 -134.2
H -0.874 -1.851 0.505 38.7 61.0 -39.4
H 2.797 -1.173 -2.431 8.2 10.9 -4.7
H 2.910 -2.835 -2.687 30.0 -58.6 -32.1